Calculated positions (Å), relaxed positions (Å), forces (kcal/mol/Å, ±0.2) and work on the way back, half of force times distance (kcal/mol), distorted molecules. Atoms in the order of the SMILES, hydrogens last

**O=CC[C@@H](COc1ccccc1)c1ccccc1**

34
positions, relaxed positions, forces, work
O 0.510 -3.092 -2.450 0.510 -3.092 -2.450 0.0 -0.1 0.1 0.0
C 0.820 -1.980 -2.804 0.820 -1.980 -2.804 0.1 -0.1 -0.6 0.0
C 0.679 -0.747 -1.958 0.679 -0.747 -1.958 -0.1 0.6 0.5 0.0
C -0.105 -0.976 -0.669 -0.105 -0.976 -0.669 0.4 -2.2 0.6 0.0
C 0.133 0.158 0.315 0.133 0.158 0.315 31.5 -119.0 55.0 0.0
O 1.515 0.162 0.634 1.515 0.162 0.634 3.6 -1.4 1.1 0.0
C 1.956 1.115 1.501 1.956 1.115 1.501 0.1 -0.4 -0.4 0.0
C 1.145 2.087 2.078 1.145 2.087 2.078 -0.8 0.0 -0.4 0.0
C 1.711 3.016 2.953 1.711 3.016 2.953 0.4 -0.4 0.1 0.0
C 3.063 2.979 3.255 3.063 2.979 3.255 -0.4 0.0 -0.3 0.0
C 3.864 1.998 2.672 3.864 1.998 2.672 0.0 0.6 0.5 0.0
C 3.319 1.072 1.801 3.319 1.072 1.801 0.1 -0.6 -0.4 0.0
C -1.584 -1.144 -0.934 -1.584 -1.144 -0.934 0.4 -1.0 -0.2 0.0
C -2.358 -0.077 -1.393 -2.358 -0.077 -1.393 0.3 -0.1 0.2 0.0
C -3.717 -0.237 -1.639 -3.717 -0.237 -1.639 -0.4 -0.4 0.2 0.0
C -4.321 -1.473 -1.435 -4.321 -1.473 -1.435 -0.5 0.4 -0.5 0.0
C -3.557 -2.544 -0.986 -3.557 -2.544 -0.986 0.4 -0.5 0.3 0.0
C -2.199 -2.379 -0.736 -2.199 -2.379 -0.736 -0.2 0.7 -0.2 0.0
H 1.260 -1.817 -3.805 1.260 -1.817 -3.805 -0.1 0.0 0.2 0.0
H 1.694 -0.404 -1.731 1.694 -0.404 -1.731 0.0 -0.1 0.0 0.0
H 0.222 0.037 -2.569 0.222 0.037 -2.569 0.2 -0.1 -0.1 0.0
H 0.265 -1.892 -0.208 0.265 -1.892 -0.208 0.0 -0.4 -0.4 0.0
H -0.117 1.006 -0.067 -0.151 1.122 -0.120 -36.3 125.5 -57.0 9.4
H -0.463 0.000 1.218 -0.463 0.000 1.218 0.5 -2.8 0.8 0.0
H 0.088 2.133 1.863 0.088 2.133 1.863 0.5 0.1 0.1 0.0
H 1.077 3.769 3.398 1.077 3.769 3.398 -0.2 0.3 0.1 0.0
H 3.489 3.700 3.936 3.489 3.700 3.936 0.2 0.1 0.1 0.0
H 4.920 1.955 2.900 4.920 1.955 2.900 0.2 0.0 0.0 0.0
H 3.925 0.303 1.343 3.925 0.303 1.343 -0.2 0.2 0.1 0.0
H -1.902 0.890 -1.567 -1.902 0.890 -1.567 0.2 0.5 0.0 0.0
H -4.302 0.600 -1.990 -4.302 0.600 -1.990 -0.2 0.3 -0.2 0.0
H -5.376 -1.602 -1.631 -5.376 -1.602 -1.631 0.5 0.1 0.2 0.0
H -4.016 -3.512 -0.837 -4.016 -3.512 -0.837 -0.1 0.1 0.1 0.0
H -1.602 -3.218 -0.408 -1.602 -3.218 -0.408 0.0 0.0 0.1 0.0

Sum of the work: 9.4 kcal/mol. Energy above the relaxed shape: 8.2 kcal/mol

**O=C(CC1CC1)/N=C/CO**

21
positions, relaxed positions, forces, work
O 1.120 1.036 -2.026 1.120 1.036 -2.026 -0.7 -0.2 0.6 0.0
C 0.230 0.574 -1.354 0.230 0.574 -1.354 0.8 -0.4 -1.0 0.0
C -0.258 -0.847 -1.451 -0.258 -0.847 -1.451 -0.4 0.4 0.0 0.0
C -0.183 -1.546 -0.115 -0.183 -1.546 -0.115 0.0 -1.0 -1.8 0.0
C 0.111 -3.015 -0.080 0.111 -3.015 -0.080 0.0 0.2 -1.6 0.0
C 1.157 -2.028 0.364 1.157 -2.028 0.364 -29.1 -8.5 -146.5 0.0
N -0.486 1.355 -0.405 -0.486 1.355 -0.405 -0.3 0.0 0.0 0.0
C 0.207 2.056 0.396 0.207 2.056 0.396 0.5 0.4 0.2 0.0
C -0.476 2.940 1.385 -0.476 2.940 1.385 0.4 0.4 -0.1 0.0
O -1.870 2.866 1.302 -1.870 2.866 1.302 -0.4 0.1 0.0 0.0
H 0.359 -1.357 -2.187 0.359 -1.357 -2.187 0.1 -0.1 -0.1 0.0
H -1.289 -0.830 -1.811 -1.289 -0.830 -1.811 0.1 0.0 0.1 0.0
H -0.858 -1.170 0.640 -0.858 -1.170 0.640 0.0 0.2 0.5 0.0
H -0.375 -3.611 0.677 -0.375 -3.611 0.677 0.2 0.0 0.2 0.0
H 0.265 -3.515 -1.025 0.265 -3.515 -1.025 -0.4 0.2 0.2 0.0
H 1.350 -1.971 1.292 1.377 -1.964 1.419 30.5 9.0 150.8 10.0
H 2.002 -1.868 -0.290 2.002 -1.868 -0.290 -1.0 -0.3 -1.8 0.0
H 1.299 2.042 0.384 1.299 2.042 0.384 -0.3 0.0 0.0 0.0
H -0.133 3.966 1.209 -0.133 3.966 1.209 0.0 -0.3 0.0 0.0
H -0.139 2.663 2.390 -0.139 2.663 2.390 0.1 -0.1 0.2 0.0
H -2.063 2.257 0.578 -2.063 2.257 0.578 -0.1 -0.1 0.0 0.0

Sum of the work: 10.0 kcal/mol. Energy above the relaxed shape: 8.8 kcal/mol

**C=C[C@@H](N=C=O)[S@](C)=O**

16
positions, relaxed positions, forces, work
C 0.468 -1.803 -1.425 0.513 -1.810 -1.348 28.4 -57.5 142.4 6.3
C 0.755 -1.433 -0.076 0.751 -1.440 -0.092 -40.6 -18.6 -130.6 1.2
C 0.842 -0.065 0.352 0.934 -0.027 0.346 83.3 28.8 22.9 4.3
N 0.853 0.853 -0.741 0.869 0.911 -0.725 -8.7 52.6 3.6 1.5
C 0.885 2.099 -0.677 0.909 2.130 -0.685 11.5 61.0 -24.1 1.2
O 0.994 3.292 -0.906 0.967 3.277 -0.867 -12.1 -108.1 21.9 1.4
S -0.287 0.400 1.670 -0.314 0.440 1.641 -21.8 72.6 -21.0 2.1
C -1.770 0.242 0.620 -1.791 0.188 0.657 -17.7 -83.7 72.6 3.8
O -0.074 1.934 1.768 -0.138 1.907 1.765 -3.3 -59.0 2.2 0.9
H 0.405 -2.927 -1.533 0.389 -2.852 -1.602 -0.5 37.9 -12.5 1.9
H 0.508 -1.104 -2.165 0.455 -1.077 -2.140 -4.8 33.8 -46.8 0.0
H 0.799 -2.181 0.630 0.825 -2.178 0.697 2.7 -33.4 35.6 1.2
H 1.862 0.059 0.906 1.870 0.080 0.900 -33.4 -3.7 -15.8 -0.1
H -1.913 -0.882 0.408 -1.937 -0.874 0.483 3.6 36.6 11.4 0.5
H -1.735 0.704 -0.285 -1.692 0.732 -0.280 10.6 40.5 -51.5 0.7
H -2.583 0.578 1.275 -2.608 0.594 1.249 2.9 0.3 -10.5 0.1

Sum of the work: 26.8 kcal/mol. Energy above the relaxed shape: 27.6 kcal/mol

**C=C(C)[C@H]1CC[C@H]([SiH3])CC1**

28
positions, relaxed positions, forces, work
C -2.335 -2.406 1.006 -2.318 -2.413 0.981 74.0 -1.7 -23.2 0.9
C -1.072 -2.081 0.602 -1.081 -2.071 0.609 -46.1 8.0 18.7 0.3
C 0.003 -3.096 0.514 0.008 -3.100 0.496 16.9 -21.2 -21.0 0.3
C -0.776 -0.644 0.305 -0.738 -0.637 0.291 46.8 4.5 -5.4 0.9
C 0.312 -0.040 1.234 0.323 -0.067 1.237 -8.5 -46.0 27.2 0.6
C 0.565 1.384 0.940 0.602 1.402 0.934 50.2 38.0 -0.8 1.3
C 1.069 1.672 -0.497 1.031 1.606 -0.524 -42.0 -67.4 -20.9 3.3
Si 1.362 3.400 -0.887 1.370 3.410 -0.898 1.9 31.2 -12.3 0.2
C -0.057 1.021 -1.512 -0.019 1.017 -1.473 53.6 -1.2 51.0 2.0
C -0.278 -0.439 -1.140 -0.293 -0.451 -1.162 -31.7 -2.0 -12.0 0.4
H -2.536 -3.410 1.211 -2.573 -3.438 1.212 -11.8 -31.7 9.0 0.7
H -3.096 -1.710 1.061 -3.102 -1.673 1.063 -30.7 30.3 3.4 0.7
H -0.378 -4.102 0.739 -0.368 -4.088 0.750 -0.1 7.5 -1.9 0.0
H 0.441 -3.148 -0.526 0.412 -3.138 -0.516 -8.1 3.0 24.4 0.3
H 0.825 -2.920 1.216 0.839 -2.870 1.164 -2.3 4.0 -4.3 0.2
H -1.656 -0.060 0.433 -1.652 -0.049 0.431 -21.6 9.6 2.6 0.0
H 0.023 -0.168 2.322 -0.005 -0.188 2.271 2.9 3.4 -25.7 0.6
H 1.233 -0.645 1.120 1.252 -0.632 1.125 -6.0 7.9 -1.1 0.0
H -0.319 1.963 1.141 -0.307 1.984 1.124 -11.3 9.2 1.0 0.0
H 1.376 1.783 1.610 1.366 1.784 1.614 -19.2 -8.4 -5.2 0.1
H 1.992 1.082 -0.685 1.972 1.061 -0.680 -7.8 7.2 4.5 0.0
H 0.131 4.208 -0.667 0.131 4.198 -0.709 2.0 -2.5 -2.6 0.1
H 2.379 3.929 0.025 2.408 3.944 0.010 6.2 4.4 1.8 0.1
H 1.814 3.553 -2.313 1.825 3.578 -2.294 -3.0 -0.2 9.8 0.1
H -0.950 1.561 -1.358 -0.952 1.582 -1.371 -26.1 16.5 0.4 0.2
H 0.273 1.130 -2.518 0.301 1.125 -2.511 4.1 1.1 -20.3 0.0
H 0.597 -1.033 -1.335 0.622 -1.025 -1.339 13.1 -3.6 1.0 0.1
H -1.061 -0.838 -1.806 -1.057 -0.849 -1.834 4.6 0.4 1.9 0.0

Sum of the work: 13.3 kcal/mol. Energy above the relaxed shape: 13.5 kcal/mol